Computed geometry and vibrations (isolated molecules, Å, at the energy minimum):

CNC(=S)Nc1ccccc1, C8H10N2S

21
CNC(=S)Nc1ccccc1 C8H10N2S
C -1.091 0.789 0.242
N 1.299 0.165 -1.488
H -0.641 -2.255 -0.828
C -1.502 1.505 1.360
H -1.295 -0.943 3.687
C -0.797 -1.169 1.619
C 0.654 -0.999 -1.665
C -1.236 -0.454 2.725
H 2.055 0.648 -3.375
C -1.578 0.889 2.603
C 2.390 0.583 -2.343
H -1.911 1.446 3.467
H -1.787 2.542 1.250
H -0.505 -2.206 1.714
H 3.215 -0.125 -2.300
C -0.720 -0.551 0.371
S 0.989 -2.050 -2.912
H 2.725 1.560 -2.004
N -0.315 -1.308 -0.748
H -1.082 1.253 -0.734
H 1.132 0.680 -0.641

Frequencies (harmonic, cm-1): 39, 47, 105, 128, 166, 230, 268, 302, 365, 413, 455, 481, 502, 580, 621, 628, 641, 709, 753, 815, 851, 861, 931, 990, 1007, 1018, 1048, 1084, 1102, 1160, 1174, 1188, 1196, 1251, 1263, 1326, 1348, 1383, 1459, 1482, 1492, 1517, 1529, 1548, 1580, 1636, 1651, 3050, 3124, 3148, 3184, 3188, 3198, 3203, 3213, 3615, 3628
Zero-point energy: 447.9 kJ/mol
Entropy at 298.15 K (vibrations below 60 cm^-1 counted as 60): 429.4 J/(mol K)
Rotational constants (GHz): 2.230, 0.515, 0.451

CC(=O)C/C=C\[C@H](O)C(C)C, C9H16O2

27
CC(=O)C/C=C\[C@H](O)C(C)C C9H16O2
O 1.607 -0.700 1.059
O 1.841 -0.586 -1.845
C 1.188 0.494 -3.859
C -0.301 -0.005 2.305
H 0.687 1.460 -3.907
H 0.760 -0.129 -4.645
C 0.936 -0.153 -2.525
C -0.514 -1.328 0.180
C -0.840 -1.302 -1.114
C 0.259 -0.272 0.914
H -0.701 0.790 -1.622
H -2.153 0.634 3.216
H 0.513 1.984 2.510
H 1.927 -0.866 0.164
H 0.163 1.189 4.045
C -1.753 0.447 2.221
H 1.583 0.710 3.101
H -1.338 -2.164 -1.539
H -1.829 1.377 1.652
H 0.231 0.672 0.352
H -1.156 -0.241 -2.952
H -0.757 -2.213 0.759
H 2.254 0.613 -4.024
H -0.250 -0.952 2.851
H -2.384 -0.295 1.734
C 0.545 1.027 3.037
C -0.518 -0.191 -2.070

Frequencies (harmonic, cm-1): 27, 54, 76, 98, 138, 140, 183, 214, 238, 242, 303, 338, 353, 404, 438, 460, 482, 525, 568, 587, 651, 744, 829, 857, 887, 933, 936, 969, 979, 999, 1011, 1044, 1080, 1095, 1147, 1166, 1196, 1204, 1224, 1260, 1287, 1333, 1354, 1356, 1368, 1398, 1403, 1418, 1426, 1456, 1468, 1473, 1486, 1495, 1496, 1509, 1521, 1706, 1773, 2973, 3024, 3026, 3032, 3034, 3044, 3091, 3096, 3101, 3114, 3116, 3142, 3145, 3167, 3171, 3750
Zero-point energy: 621.1 kJ/mol
Entropy at 298.15 K (vibrations below 60 cm^-1 counted as 60): 472.0 J/(mol K)
Rotational constants (GHz): 1.961, 0.576, 0.523

COC[C@]1(/C=N/O)Cc2n[nH]nc21, C7H10N4O2

23
COC[C@]1(/C=N/O)Cc2n[nH]nc21 C7H10N4O2
H -1.133 -2.805 -3.205
H 0.476 0.564 1.755
H 2.129 0.089 -0.086
H 0.695 -2.811 2.939
C -1.011 -0.858 -0.983
C 0.969 1.715 -1.067
N -0.022 3.507 -1.184
H -0.207 4.474 -1.379
H -1.180 -0.057 1.620
H -2.052 -0.938 -0.675
H -0.669 -1.723 3.280
C 0.332 -1.792 2.846
H 1.542 -0.324 -1.721
C -0.155 -0.173 1.243
N 1.181 2.969 -1.454
C -0.310 1.569 -0.597
C -0.119 0.088 -0.250
C 1.355 0.266 -0.830
H 0.999 -1.119 3.394
N -0.569 -1.545 -1.957
O 0.313 -1.478 1.472
O -1.588 -2.338 -2.501
N -0.976 2.718 -0.661

Frequencies (harmonic, cm-1): 50, 61, 83, 98, 130, 145, 210, 225, 241, 314, 343, 355, 364, 398, 405, 473, 540, 606, 680, 710, 731, 794, 876, 930, 957, 978, 988, 1000, 1026, 1094, 1111, 1126, 1133, 1165, 1182, 1202, 1226, 1230, 1239, 1290, 1319, 1410, 1420, 1442, 1459, 1482, 1485, 1501, 1505, 1511, 1525, 1542, 1703, 2973, 2999, 3014, 3056, 3094, 3112, 3148, 3165, 3686, 3845
Zero-point energy: 473.1 kJ/mol
Entropy at 298.15 K (vibrations below 60 cm^-1 counted as 60): 467.2 J/(mol K)
Rotational constants (GHz): 1.003, 0.595, 0.437